A relaxed molecule, computed positions (Å). Atoms in no particular order

16
C6H8O2
O 3.63 -2.25 0.16
H 2.26 0.83 -0.54
C 1.50 -1.00 0.36
H -0.67 -0.65 -1.47
H 0.66 -1.55 0.75
H 0.33 2.17 -0.31
C -1.01 0.72 0.68
H -2.94 -0.05 0.07
H -2.22 1.07 -1.08
O -1.53 -0.88 -1.09
H -1.46 1.55 1.23
C -2.00 0.25 -0.39
H -0.86 -0.09 1.39
C 2.63 -1.66 0.25
C 1.38 0.39 -0.07
C 0.29 1.16 0.07

Bonds of each atom but hydrogen, with their lengths:
O1: C14 1.16
C3: H5 1.08, C14 1.31, C15 1.46
C7: H11 1.09, C12 1.53, H13 1.09, C16 1.50
O10: H4 0.97, C12 1.41
C12: C7 1.53, H8 1.09, H9 1.09, O10 1.41
C14: O1 1.16, C3 1.31
C15: H2 1.09, C3 1.46, C16 1.34
C16: H6 1.08, C7 1.50, C15 1.34

Double bonds: O1=C14, C3=C14, C15=C16

SMILES: O=C=C/C=C\CCO

Atoms in the order of the SMILES: O1, C14, C3, C15, C16, C7, C12, O10